# Bonds broken and formed, computed (isolated molecules, 298.15 K, bond dissociation enthalpies in kJ/mol, ±2 kJ/mol)

NCC(=O)NCCCl + C (methane) → CNC(=O)CN + CCCl (chloroethane); broken N-C in NCC(=O)NCCCl 410.7, C-H in C (methane) 438.0; formed N-C in CNC(=O)CN 402.2, C-H in CCCl (chloroethane) 424.7; ΔH 848.7 - 826.9 = 21.8 kJ/mol

NCC(=O)NCCl + Br (hydrogen bromide) → NBr + CC(=O)NCCl; broken N-C in NCC(=O)NCCl 360.2, Br-H in Br (hydrogen bromide) 364.7; formed N-Br in NBr 217.8, C-H in CC(=O)NCCl 413.8; ΔH 724.9 - 631.6 = 93.3 kJ/mol

C#CC(N)C(=O)OC + BrBr (bromine) → Br (hydrogen bromide) + C#CC(N)C(=O)OCBr; broken H-C in C#CC(N)C(=O)OC 418.1, Br-Br in BrBr (bromine) 192.5; formed H-Br in Br (hydrogen bromide) 364.7, C-Br in C#CC(N)C(=O)OCBr 283.7; ΔH 610.6 - 648.4 = -37.8 kJ/mol

C#CC(N)C(=O)OCN + Cl (hydrogen chloride) → C#CC(Cl)C(=O)OCN + N (ammonia); broken C-N in C#CC(N)C(=O)OCN 295.1, Cl-H in Cl (hydrogen chloride) 431.1; formed C-Cl in C#CC(Cl)C(=O)OCN 263.6, N-H in N (ammonia) 448.6; ΔH 726.2 - 712.2 = 14.0 kJ/mol

C#CCOC(=O)C(N)F + F (hydrogen fluoride) → C#CF (fluoroacetylene) + COC(=O)C(N)F; broken C-C in C#CCOC(=O)C(N)F 507.5, F-H in F (hydrogen fluoride) 570.3; formed C-F in C#CF (fluoroacetylene) 542.4, C-H in COC(=O)C(N)F 418.7; ΔH 1077.8 - 961.1 = 116.7 kJ/mol